Car of single atoms of C, H, N and O, C7H6N6O6, calculated

Start (Å):
C (-4.67, 0.03, -0.01); O (-1.88, -0.05, 0.07); H (-0.58, -0.03, -0.01); C (0.87, -0.03, 0.00); N (2.15, 0.09, -0.14); O (3.65, 0.06, 0.04); H (4.52, 0.33, -0.04); C (4.68, 1.64, 0.04); N (3.44, 1.78, -0.03); O (2.20, 1.99, 0.02); H (1.65, 3.26, -0.00); C (0.58, 3.62, -0.00); N (-0.85, 3.65, 0.03); O (-1.93, 3.50, -0.04); H (-2.53, 2.20, -0.03); C (-3.74, 1.79, -0.08); N (-4.53, 1.27, -0.08); O (-1.44, -1.38, -0.07); H (-3.97, -1.44, -0.04); C (-3.41, -2.50, -0.02); N (-2.15, -2.49, -0.09); O (4.17, -1.38, 0.01); H (1.53, -1.40, -0.07); C (2.04, -2.56, 0.03); N (3.27, -2.47, -0.00)

Relaxed: C2H2NO, CHNO2, 2 CHNO, CHN and CNO
Energy released: 32.2 eV, ±2%

Relaxed positions (Å):
C -5.14 -1.09 0.19
O -3.64 1.82 -0.02
H -3.47 2.74 0.23
C 1.60 0.74 -0.14
N 1.25 -0.35 -0.35
O 5.76 -1.02 0.94
H 5.53 -0.12 0.63
C 4.81 1.62 -0.07
N 4.23 2.62 -0.40
O 3.63 3.62 -0.73
H 0.57 2.64 0.25
C -0.32 3.23 0.35
N -1.37 3.69 0.50
O -2.48 4.18 0.63
H -5.45 2.02 1.06
C -4.77 1.38 0.53
N -5.03 0.08 0.38
O -0.08 -2.71 -0.87
H -3.47 -2.53 -0.31
C -2.42 -2.65 -0.50
N -1.28 -2.66 -0.67
O 5.76 -1.73 -0.32
H 0.89 -1.29 -0.55
C 3.45 -2.58 -0.74
N 4.53 -2.17 -0.52

* * *

Cube of single atoms of B and N, B11N7

Start (Å):
N (1.43, -0.00, 0.03); B (2.79, 0.10, -0.02); N (3.09, 1.24, 0.00); N (3.18, 2.82, -0.01); B (1.95, 3.16, -0.06); B (0.50, 3.04, -0.01); B (-0.02, 1.96, -0.02); B (-0.01, -0.04, 2.17); B (2.03, 0.12, 3.13); B (2.99, 0.42, 3.09); B (3.04, 2.01, 2.98); B (2.75, 3.05, 3.06); B (1.33, 3.14, 3.04); N (-0.04, 2.92, 2.94); N (-0.01, 1.41, 2.97); N (3.07, -0.07, 1.42); N (3.12, 3.05, 1.43); B (0.14, 3.04, 1.51)

Relaxed: B11N7
Energy released: 4684 kJ/mol, ±2%

Relaxed positions (Å):
N (1.10, 0.32, -0.19); B (2.26, 0.28, 0.58); N (3.17, 1.49, 0.66); N (2.75, 2.57, 0.03); B (1.81, 3.15, -0.62); B (0.26, 2.99, -0.19); B (0.38, 1.36, -0.43); B (0.50, 0.37, 3.20); B (1.89, -0.47, 3.00); B (3.36, 0.10, 2.72); B (3.72, 1.63, 2.05); B (2.64, 3.55, 2.92); B (1.05, 3.83, 2.61); N (0.08, 2.79, 2.57); N (0.03, 1.52, 2.98); N (2.55, -0.57, 1.74); N (3.71, 2.90, 2.67); B (0.05, 3.57, 1.38)

Heated to 2200 K, 1.5 ps at each temperature: B11N5 and N2

* * *

House of single atoms of C, C16

Start (Å):
C -3.09 0.01 0.03
C -1.61 0.03 0.02
C -0.06 0.01 -0.03
C 1.27 -0.02 0.03
C 2.68 -0.04 -0.05
C 3.20 1.03 -0.01
C 3.12 2.48 0.07
C 3.17 3.91 -0.00
C 2.15 4.95 -0.06
C 1.17 5.96 -0.02
C 0.04 6.97 -0.06
C -0.95 6.33 -0.04
C -1.97 5.20 -0.07
C -2.96 4.32 0.04
C -3.09 2.91 -0.09
C -3.05 1.34 0.00

Relaxed: C16
Energy released: 301 kcal/mol, ±2%

Relaxed positions (Å):
C (-2.45, 0.60, -0.01); C (-1.47, -0.13, 0.01); C (-0.15, -0.47, 0.02); C (1.06, -0.30, 0.02); C (2.23, 0.39, 0.02); C (2.97, 1.37, 0.02); C (3.31, 2.69, 0.01); C (3.14, 3.90, -0.01); C (2.45, 5.07, -0.02); C (1.47, 5.81, -0.04); C (0.16, 6.15, -0.05); C (-1.06, 5.97, -0.05); C (-2.23, 5.28, -0.05); C (-2.96, 4.30, -0.05); C (-3.30, 2.99, -0.03); C (-3.13, 1.77, -0.02)

* * *

Snake of single atoms of S and Zn, Zn6S6

Start (Å):
S -0.01 -0.08 0.07
Zn 1.29 2.09 0.09
S 2.96 3.05 0.04
Zn 4.77 1.64 0.07
S 6.01 -0.32 -0.09
Zn 7.36 -2.20 -0.05
S 9.38 -3.03 -0.02
Zn 11.00 -1.41 0.02
S 12.16 0.69 -0.08
Zn 13.60 2.56 0.01
S 15.61 2.78 -0.04
Zn 17.09 1.07 0.01

Relaxed: Zn6S6
Energy released: 5.6 eV, ±2%